# Geometry and vibrations, calculated (isolated molecules, Å, at the energy minimum)

## N[C@H](N[C@@]12CCC[C@@H]1c1cncnc12)c1nnns1, C11H13N7S

Vibrational wavenumbers, cm⁻¹: 29, 40, 72, 76, 104, 132, 163, 170, 214, 232, 274, 279, 327, 346, 353, 406, 417, 462, 499, 556, 576, 594, 609, 629, 645, 650, 685, 706, 735, 749, 778, 789, 827, 852, 886, 907, 913, 931, 937, 957, 979, 1004, 1024, 1035, 1041, 1083, 1092, 1107, 1118, 1128, 1153, 1190, 1192, 1209, 1220, 1250, 1276, 1282, 1289, 1303, 1308, 1318, 1338, 1354, 1363, 1367, 1378, 1425, 1469, 1483, 1483, 1493, 1508, 1511, 1616, 1637, 1645, 3049, 3052, 3059, 3063, 3095, 3107, 3113, 3121, 3178, 3192, 3502, 3507, 3595
Zero-point energy: 6.807 eV
Entropy at 298.15 K (vibrations below 60 cm^-1 counted as 60): 524.8 J/(mol K)
Rotational constants (GHz): 0.647, 0.247, 0.234

32
C11H13N7S
C -0.88 0.35 0.66
H 0.83 -1.83 -1.97
C 1.84 3.11 1.76
N -2.39 -3.06 -0.13
N 2.00 2.23 0.75
S -0.31 -3.62 1.04
H 2.66 3.79 1.93
C 0.94 1.44 0.64
H -1.11 -0.55 1.23
C -2.00 0.81 -0.28
N -1.98 -3.69 0.90
H 1.70 -1.01 0.68
N 2.13 -2.95 -0.67
H -1.09 2.55 3.10
H 2.99 -2.50 -0.97
C 0.46 0.31 -0.26
H -0.27 -0.10 -2.24
C -0.23 -2.67 -0.37
H -1.01 2.59 -1.03
C -1.27 1.59 -1.38
H 2.02 -3.80 -1.21
C 1.02 -2.04 -0.92
C -0.20 1.47 1.42
H 0.78 1.33 -2.16
N 0.79 3.24 2.58
C -0.26 2.42 2.42
H -1.88 1.71 -2.28
H -2.75 1.41 0.24
C -0.00 0.78 -1.64
N -1.42 -2.46 -0.88
H -2.49 -0.06 -0.71
N 1.38 -0.80 -0.26

## C#CCNC(=O)[C@H](C)N, C6H10N2O

Vibrational wavenumbers, cm⁻¹: 7, 70, 90, 132, 214, 235, 246, 296, 300, 312, 398, 495, 553, 585, 624, 643, 676, 756, 876, 878, 955, 996, 1017, 1033, 1061, 1145, 1157, 1227, 1261, 1287, 1360, 1372, 1392, 1409, 1503, 1506, 1511, 1550, 1662, 1740, 2186, 3034, 3040, 3045, 3090, 3115, 3146, 3464, 3510, 3596, 3612
Zero-point energy: 4.300 eV
Entropy at 298.15 K (vibrations below 60 cm^-1 counted as 60): 418.7 J/(mol K)
Rotational constants (GHz): 3.098, 0.859, 0.731

19
C6H10N2O
C -0.67 3.05 -0.20
H 1.06 2.27 -1.12
C 0.81 -0.27 -0.50
H -0.45 1.83 -1.89
H -1.76 4.68 0.93
H 1.66 -1.91 0.49
N -0.05 -1.25 1.60
C 0.65 -1.53 0.34
C -0.15 -2.55 -0.46
C 0.02 1.98 -0.92
H -0.41 -2.10 2.00
O 1.58 -0.23 -1.44
N 0.02 0.76 -0.15
H -0.62 0.62 0.62
H -1.16 -2.19 -0.62
H 0.59 -0.85 2.28
H -0.19 -3.50 0.07
C -1.25 3.91 0.40
H 0.33 -2.71 -1.43

## O=CC[C@H](O)CC(F)(F)F, C5H7F3O2

Vibrational wavenumbers, cm⁻¹: 25, 67, 113, 152, 180, 213, 271, 344, 371, 434, 450, 542, 550, 560, 678, 686, 786, 841, 864, 944, 977, 1046, 1084, 1109, 1162, 1199, 1249, 1277, 1289, 1322, 1350, 1396, 1417, 1427, 1440, 1466, 1486, 1769, 2956, 3030, 3040, 3082, 3089, 3139, 3785
Zero-point energy: 3.388 eV
Entropy at 298.15 K (vibrations below 60 cm^-1 counted as 60): 414.4 J/(mol K)
Rotational constants (GHz): 2.693, 0.695, 0.638

17
C5H7F3O2
H -1.13 0.22 -1.43
F 0.79 1.18 2.23
H -1.63 -0.60 0.95
O 0.16 -1.91 -0.42
H -0.02 1.43 -0.83
H -0.30 -1.24 1.91
C -0.48 0.85 1.97
H 0.58 0.92 -3.18
C 0.77 0.21 -2.36
H 1.34 -0.37 0.27
O 1.61 -0.65 -2.48
F -1.12 0.78 3.14
C -0.58 -0.45 1.22
F -1.02 1.88 1.29
H 0.80 -2.04 -1.14
C -0.09 0.38 -1.14
C 0.30 -0.57 -0.01

## C=CCC[C@H](F)[SiH3], C5H11FSi

Vibrational wavenumbers, cm⁻¹: 62, 70, 111, 130, 140, 215, 293, 314, 424, 438, 600, 625, 665, 762, 797, 917, 935, 942, 950, 958, 964, 1017, 1031, 1062, 1076, 1147, 1229, 1246, 1308, 1319, 1327, 1355, 1400, 1460, 1476, 1499, 1695, 2251, 2265, 2274, 3025, 3031, 3038, 3069, 3091, 3138, 3146, 3235
Zero-point energy: 3.938 eV
Entropy at 298.15 K (vibrations below 60 cm^-1 counted as 60): 402.7 J/(mol K)
Rotational constants (GHz): 5.057, 0.832, 0.754

18
C5H11FSi
C 0.49 -1.13 -0.20
H 0.71 -2.99 1.82
C 1.61 -2.42 1.62
Si -1.64 2.53 -0.64
H -2.11 2.69 0.75
H -0.36 -1.79 0.01
H -0.49 3.43 -0.87
H 0.92 0.99 -0.18
H -2.73 2.86 -1.58
H -0.23 0.48 1.04
C 1.65 -1.50 0.66
C -1.08 0.74 -0.89
F -0.69 0.60 -2.24
C 0.07 0.33 0.00
H 2.48 -2.65 2.22
H 0.75 -1.27 -1.26
H -1.92 0.06 -0.75
H 2.57 -0.96 0.49

## Fc1ccc(C2=C[C@H]3CC[C@@H]2C3)cc1, C13H13F

Vibrational wavenumbers, cm⁻¹: 45, 61, 116, 166, 247, 275, 326, 384, 417, 423, 449, 481, 513, 581, 610, 642, 716, 727, 792, 821, 824, 826, 832, 854, 861, 872, 896, 942, 956, 966, 974, 975, 980, 1018, 1032, 1047, 1061, 1113, 1141, 1146, 1177, 1193, 1199, 1242, 1250, 1265, 1285, 1291, 1310, 1318, 1319, 1326, 1337, 1365, 1443, 1493, 1493, 1517, 1549, 1627, 1647, 1658, 3051, 3054, 3064, 3102, 3116, 3118, 3121, 3123, 3190, 3194, 3199, 3214, 3216
Zero-point energy: 6.148 eV
Entropy at 298.15 K (vibrations below 60 cm^-1 counted as 60): 428.1 J/(mol K)
Rotational constants (GHz): 2.175, 0.351, 0.327

27
C13H13F
H -1.05 0.05 3.11
C -1.76 -1.85 0.67
H -3.15 -0.45 1.65
C -0.60 -0.36 2.21
H 2.63 0.47 -3.70
H -0.13 -2.52 2.00
H -1.32 1.38 1.00
C -2.50 -0.51 0.78
F 3.68 2.63 -2.77
H -3.05 -0.26 -0.13
C 1.18 1.71 -0.34
C 2.20 2.42 -0.96
C -0.39 -0.22 -0.23
H 0.80 -0.80 -2.59
H 0.47 -0.21 2.27
C 1.20 0.10 -2.12
H 0.78 2.07 0.60
C -1.21 0.30 0.94
C 0.67 0.53 -0.90
H -2.35 -2.74 0.49
H -1.65 -2.19 2.83
C 2.70 1.95 -2.16
H 2.60 3.32 -0.53
C -0.73 -1.51 -0.38
H -0.25 -2.24 -1.03
C -0.99 -1.86 2.03
C 2.22 0.79 -2.75

## CC(=O)O[C@H](Cc1ccco1)c1ccc(C)cc1, C15H16O3

Vibrational wavenumbers, cm⁻¹: 19, 25, 26, 38, 42, 51, 64, 84, 107, 158, 184, 217, 277, 290, 326, 352, 360, 410, 441, 475, 556, 558, 609, 610, 642, 654, 682, 726, 740, 744, 753, 816, 824, 836, 851, 877, 899, 924, 942, 962, 976, 984, 998, 1011, 1029, 1040, 1065, 1067, 1071, 1077, 1114, 1130, 1176, 1190, 1201, 1232, 1243, 1249, 1272, 1282, 1314, 1327, 1338, 1364, 1397, 1412, 1418, 1425, 1450, 1478, 1481, 1488, 1496, 1504, 1552, 1557, 1627, 1650, 1667, 1806, 3039, 3053, 3065, 3096, 3105, 3116, 3126, 3140, 3168, 3169, 3182, 3184, 3186, 3257, 3268, 3291
Zero-point energy: 7.548 eV
Entropy at 298.15 K (vibrations below 60 cm^-1 counted as 60): 572.4 J/(mol K)
Rotational constants (GHz): 0.440, 0.373, 0.235

34
C15H16O3
C 2.28 0.12 -1.18
O 3.25 0.23 -0.22
C 2.38 -1.08 -1.80
H 4.79 -0.99 0.44
H 0.69 1.08 -2.15
C 3.97 -0.93 -0.26
H -1.74 0.51 -1.34
C 0.04 -0.69 1.27
C -1.87 4.21 0.37
C -1.76 -2.21 0.71
C 1.34 1.26 -1.29
H -2.65 -3.67 2.01
H -2.19 4.76 1.25
H 1.88 2.19 -1.46
C -0.93 3.12 0.78
H -1.94 -4.34 0.55
H 0.89 -0.43 1.90
O -0.68 2.79 1.91
H -0.36 -2.52 2.30
C -0.33 0.17 0.25
H 1.73 -1.44 -2.58
H -2.74 3.77 -0.11
C 0.48 1.41 -0.04
O -0.38 2.54 -0.31
H 3.86 -2.74 -1.44
H -3.48 -3.47 0.47
H -1.39 4.88 -0.34
C -2.14 -1.33 -0.30
C 3.48 -1.76 -1.20
C -1.43 -0.16 -0.54
H 1.10 1.64 0.82
H -2.99 -1.57 -0.92
C -2.50 -3.49 0.95
C -0.66 -1.86 1.50